**Reaction enthalpies from bond strengths (calculated, gas phase, 298.15 K, bond dissociation enthalpies in kcal/mol, ±0.6 kcal/mol)**

COC1CCCC(OC(C)=O)C1 + CCl → COC + CC(=O)OC1CCCC(Cl)C1; broken O-C in COC1CCCC(OC(C)=O)C1 86.2, C-Cl in CCl 83.6; formed O-C in COC 83.5, C-Cl in CC(=O)OC1CCCC(Cl)C1 85.5; ΔH 169.8 - 169.0 = 0.8 kcal/mol